# Conformers, calculated (isolated molecules, atoms numbered as in the SMILES, hydrogens last, from a machine-learned potential, ±0.1 kcal/mol)

## Nc1cccc(CSCC=O)c1

conformer	shape	ΔE (kcal/mol)
1	H13-N1-C2-C3 158°; C5-C6-C7-S8 78°; C6-C7-S8-C9 65°; C7-S8-C9-C10 70°; S8-C9-C10-O11 -103°	0.00
2	H13-N1-C2-C3 -27°; C5-C6-C7-S8 72°; C6-C7-S8-C9 62°; C7-S8-C9-C10 70°; S8-C9-C10-O11 -106°	0.02
3	H13-N1-C2-C3 26°; C5-C6-C7-S8 -108°; C6-C7-S8-C9 64°; C7-S8-C9-C10 71°; S8-C9-C10-O11 -103°	0.37
4	H13-N1-C2-C3 -157°; C5-C6-C7-S8 -68°; C6-C7-S8-C9 -47°; C7-S8-C9-C10 -63°; S8-C9-C10-O11 5°	1.91
5	H13-N1-C2-C3 158°; C5-C6-C7-S8 113°; C6-C7-S8-C9 -48°; C7-S8-C9-C10 -63°; S8-C9-C10-O11 3°	2.00

## CC(C)[C@H]1C[C@H]1/C=C/Br

conformer	shape	ΔE (kcal/mol)
1	C1-C2-C4-C5 -151°; C5-C6-C7-C8 -148°	0.00
2	C1-C2-C4-C5 -156°; C5-C6-C7-C8 -20°	0.65
3	C1-C2-C4-C5 -148°; C5-C6-C7-C8 -156°	3.51
4	C1-C2-C4-C5 -22°; C5-C6-C7-C8 -31°	4.02
5	C1-C2-C4-C5 113°; C5-C6-C7-C8 155°	4.57